## Conformers (calculated, isolated molecules, atoms numbered as in the SMILES, hydrogens last, machine-learned potential, ±0.1 kcal/mol)

### N#C[C@H]1CCC=C1CN

| conformer | shape | relative energy (kcal/mol) |
| --- | --- | --- |
| 1 | C6-C7-C8-N9 -123°; C7-C8-N9-H18 -170° | 0.00 |
| 2 | C6-C7-C8-N9 -118°; C7-C8-N9-H18 -70° | 0.64 |
| 3 | C6-C7-C8-N9 -5°; C7-C8-N9-H18 -70° | 0.68 |
| 4 | C6-C7-C8-N9 -1°; C7-C8-N9-H18 60° | 0.80 |
| 5 | C6-C7-C8-N9 -135°; C7-C8-N9-H18 -79° | 1.75 |

### N#C[C@H]1CCC=C1[SiH3]

| conformer | shape | relative energy (kcal/mol) |
| --- | --- | --- |
| 1 | differs in other angles | 0.00 |
| 2 | differs in other angles | 0.12 |

### N#C[C@H]1CCC=C1c1ccncc1

| conformer | shape | relative energy (kcal/mol) |
| --- | --- | --- |
| 1 | C6-C7-C8-C9 165° | 0.00 |
| 2 | C6-C7-C8-C9 -33° | 1.48 |